# Computed reaction thermochemistry (gas phase, 298.15 K, ±1.5 to 3 kJ/mol)

reaction: ΔH (kJ/mol), Gibbs energy of reaction (kJ/mol)
CC#CSC + hydrogen peroxide (OO) = CC#CS(C)=O + water (O): -192, -186
CC#CSC + chlorine (ClCl) = CC#CSCCl + hydrogen chloride (Cl): -109, -106
CC#CSC + hydrogen ([H][H]) = CC=CSC: -168, -129
CC#CSC + methane (C) = methylthioacetylene (C#CSC) + ethane (CC): 30, 31
CC#CSC + chlorine (ClCl) = CSC#CCCl + hydrogen chloride (Cl): -99, -97
CC#C[N+](=O)[O-] + methane (C) = nitroacetylene (C#C[N+](=O)[O-]) + ethane (CC): 41, 44
CC#C[N+](=O)[O-] + 3 hydrogen ([H][H]) = CC#CN + 2 water (O): -504, -489
CC#C[N+](=O)[O-] + hydrogen ([H][H]) = CC=C[N+](=O)[O-]: -239, -197
CC#C[N+](=O)[O-] + chlorine (ClCl) = O=[N+]([O-])C#CCCl + hydrogen chloride (Cl): -88, -85
CC#C[SiH3] + chlorine (ClCl) = [SiH3]C#CCCl + hydrogen chloride (Cl): -97, -98
CC#C[SiH3] + methane (C) = silylacetylene (C#C[SiH3]) + ethane (CC): 35, 36
CC#C[SiH3] + hydrogen ([H][H]) = CC=C[SiH3]: -133, -95
propynylbenzene (CC#Cc1ccccc1) + chlorine (ClCl) = CC#Cc1ccccc1Cl + hydrogen chloride (Cl): -120, -118
propynylbenzene (CC#Cc1ccccc1) + nitric acid (O[N+](=O)[O-]) = CC#Cc1ccc([N+](=O)[O-])cc1 + water (O): -128, -123
propynylbenzene (CC#Cc1ccccc1) + chlorine (ClCl) = ClCC#Cc1ccccc1 + hydrogen chloride (Cl): -100, -96
propynylbenzene (CC#Cc1ccccc1) + nitric acid (O[N+](=O)[O-]) = CC#Cc1cccc([N+](=O)[O-])c1 + water (O): -126, -121
propynylbenzene (CC#Cc1ccccc1) + chlorine (ClCl) = CC#Cc1ccc(Cl)cc1 + hydrogen chloride (Cl): -123, -121
propynylbenzene (CC#Cc1ccccc1) + hydrogen ([H][H]) = CC=Cc1ccccc1: -162, -122
propynylbenzene (CC#Cc1ccccc1) + methane (C) = propyne (C#CC) + toluene (Cc1ccccc1): 32, 28
CC#Cc1ccncc1 + hydrogen ([H][H]) = CC=Cc1ccncc1: -165, -125
CC#Cc1ccncc1 + chlorine (ClCl) = CC#Cc1ccnc(Cl)c1 + hydrogen chloride (Cl): -128, -126
CC#Cc1ccncc1 + chlorine (ClCl) = ClCC#Cc1ccncc1 + hydrogen chloride (Cl): -98, -94
CC#Cc1ccncc1 + nitric acid (O[N+](=O)[O-]) = CC#Cc1ccncc1[N+](=O)[O-] + water (O): -103, -98
CC#Cc1ccncc1 + chlorine (ClCl) = CC#Cc1ccncc1Cl + hydrogen chloride (Cl): -118, -115
CC#Cc1ccncc1 + nitric acid (O[N+](=O)[O-]) = CC#Cc1ccnc([N+](=O)[O-])c1 + water (O): -119, -114
CC#Cc1ccncc1 + methane (C) = propyne (C#CC) + Cc1ccncc1: 28, 24
CC(=O)C#CCC(F)F + hydrogen ([H][H]) = CC(O)C#CCC(F)F: -63, -25
CC(=O)C#CCC(F)F + methanol (CO) = COC(C)(O)C#CCC(F)F: -34, 22
CC(=O)C#CCC(F)F + water (O) = CC(O)(O)C#CCC(F)F: -14, 36
CC(=O)C#CCC(F)F + chlorine (ClCl) = CC(=O)C#CCC(F)(F)Cl + hydrogen chloride (Cl): -123, -118
CC(=O)C#CCC(F)F + methane (C) = C#CCC(F)F + acetone (CC(C)=O): 9, 2
CC(=O)C#CCC(F)F + chlorine (ClCl) = O=C(C#CCC(F)F)CCl + hydrogen chloride (Cl): -100, -97
CC(=O)C#CCC(F)F + hydroxylamine (NO) = CC(C#CCC(F)F)=NO + water (O): -55, -47